Computed bond strengths (gas phase, 298.15 K, from a machine-learned potential, ±0.02 eV):

NC(=O)NOc1ccccc1:

bond: radicals formed, bond dissociation enthalpy (eV)
N-O: [NH]C(N)=O + phenoxy radical ([O]c1ccccc1), 1.710
C-O: NC(=O)N[O] + phenyl radical ([c]1ccccc1), 3.058
C-N: N[C]=O + [NH]Oc1ccccc1, 3.334
N-H: NC(=O)[N]Oc1ccccc1 + hydrogen atom ([H]), 3.823
C-N: amino radical ([NH2]) + O=[C]NOc1ccccc1, 4.357
C-H: NC(=O)NOc1c[c]ccc1 + hydrogen atom ([H]), 4.887
N-H: [NH]C(=O)NOc1ccccc1 + hydrogen atom ([H]), 4.914
C-H: NC(=O)NOc1cc[c]cc1 + hydrogen atom ([H]), 4.932
C-H: NC(=O)NOc1[c]cccc1 + hydrogen atom ([H]), 4.960

CC(=O)NCN(C)C(=O)CCN:

C-C: [CH2]C(=O)N(C)CNC(C)=O + [CH2]N, 3.497
C-N: [CH2]CC(=O)N(C)CNC(C)=O + amino radical ([NH2]), 3.788
C-N: [CH2]NC(C)=O + C[N]C(=O)CCN, 3.826
C-C: CC(=O)NCN(C)[C]=O + [CH2]CN, 3.862
C-C: methyl radical ([CH3]) + CN(CN[C]=O)C(=O)CCN, 3.866
C-N: CC([NH])=O + [CH2]N(C)C(=O)CCN, 3.982
C-H: CC(=O)N[CH]N(C)C(=O)CCN + hydrogen atom ([H]), 3.983
C-H: CC(=O)NCN(C)C(=O)C[CH]N + hydrogen atom ([H]), 4.003
C-N: CC(=O)NC[N]C(=O)CCN + methyl radical ([CH3]), 4.003
C-H: [CH2]N(CNC(C)=O)C(=O)CCN + hydrogen atom ([H]), 4.032
C-N: C[N]CNC(C)=O + NCC[C]=O, 4.083
C-H: CC(=O)NCN(C)C(=O)[CH]CN + hydrogen atom ([H]), 4.193
C-H: [CH2]C(=O)NCN(C)C(=O)CCN + hydrogen atom ([H]), 4.265
C-N: acetyl radical (C[C]=O) + CN(C[NH])C(=O)CCN, 4.293
N-H: CC(=O)NCN(C)C(=O)CC[NH] + hydrogen atom ([H]), 4.379
N-H: CC(=O)[N]CN(C)C(=O)CCN + hydrogen atom ([H]), 4.768

CC(C)CC(=O)Nc1cccc(C(C)(C)C)c1:

C-C: C[C](C)c1cccc(NC(=O)CC(C)C)c1 + methyl radical ([CH3]), 3.298
C-N: CC(C)C[C]=O + CC(C)(C)c1cccc([NH])c1, 3.622
C-C: isopropyl radical (C[CH]C) + [CH2]C(=O)Nc1cccc(C(C)(C)C)c1, 3.666
C-C: [CH2]C(C)C + CC(C)(C)c1cccc(N[C]=O)c1, 3.811
C-C: methyl radical ([CH3]) + C[CH]CC(=O)Nc1cccc(C(C)(C)C)c1, 3.887
C-H: CC(C)[CH]C(=O)Nc1cccc(C(C)(C)C)c1 + hydrogen atom ([H]), 4.084
N-H: CC(C)CC(=O)[N]c1cccc(C(C)(C)C)c1 + hydrogen atom ([H]), 4.154
C-H: C[C](C)CC(=O)Nc1cccc(C(C)(C)C)c1 + hydrogen atom ([H]), 4.217
C-C: CC(C)CC(=O)Nc1c[c]ccc1 + tert-butyl radical (C[C](C)C), 4.278
C-H: [CH2]C(C)CC(=O)Nc1cccc(C(C)(C)C)c1 + hydrogen atom ([H]), 4.408
C-H: [CH2]C(C)(C)c1cccc(NC(=O)CC(C)C)c1 + hydrogen atom ([H]), 4.436
C-N: CC(C)CC([NH])=O + CC(C)(C)c1c[c]ccc1, 4.790
C-H: CC(C)CC(=O)Nc1[c]c(C(C)(C)C)ccc1 + hydrogen atom ([H]), 4.840
C-H: CC(C)CC(=O)Nc1cc[c]c(C(C)(C)C)c1 + hydrogen atom ([H]), 4.860
C-H: CC(C)CC(=O)Nc1c[c]cc(C(C)(C)C)c1 + hydrogen atom ([H]), 4.877
C-H: CC(C)CC(=O)Nc1[c]ccc(C(C)(C)C)c1 + hydrogen atom ([H]), 4.909

C#CCc1ccc(Cc2ccccc2)[nH]1:

C-H: C#C[CH]c1ccc(Cc2ccccc2)[nH]1 + hydrogen atom ([H]), 3.279
C-H: C#CCc1ccc([CH]c2ccccc2)[nH]1 + hydrogen atom ([H]), 3.457
C-C: C#CCc1ccc([CH2])[nH]1 + phenyl radical ([c]1ccccc1), 3.834
N-H: C#CCC1=CC=C(Cc2ccccc2)[N]1 + hydrogen atom ([H]), 3.890
C-C: C#C[CH2] + [c]1ccc(Cc2ccccc2)[nH]1, 4.299
C-C: C#CCc1cc[c][nH]1 + benzyl radical ([CH2]c1ccccc1), 4.303
C-C: [C]#C + [CH2]c1ccc(Cc2ccccc2)[nH]1, 4.745
C-H: C#CCc1ccc(Cc2c[c]ccc2)[nH]1 + hydrogen atom ([H]), 4.878
C-H: C#CCc1ccc(Cc2[c]cccc2)[nH]1 + hydrogen atom ([H]), 4.881
C-H: C#CCc1ccc(Cc2cc[c]cc2)[nH]1 + hydrogen atom ([H]), 4.893
C-H: C#CCc1[c]cc(Cc2ccccc2)[nH]1 + hydrogen atom ([H]), 5.170
C-H: C#CCc1c[c]c(Cc2ccccc2)[nH]1 + hydrogen atom ([H]), 5.170
C-H: [C]#CCc1ccc(Cc2ccccc2)[nH]1 + hydrogen atom ([H]), 5.781